# Reaction thermochemistry, calculated (isolated molecules, 298.15 K, machine-learned potential, ±3 kJ/mol)

| reaction | type | reaction enthalpy (kJ/mol) | Gibbs energy of reaction (kJ/mol) |
| --- | --- | --- | --- |
| C=CC(C)CCC(=O)O + Br = CC(Br)C(C)CCC(=O)O | addition of hydrogen bromide to the C=C bond | -78 | -31 |
| C=CC(C)CCC(=O)O + O = CC(CCO)CCC(=O)O | addition of water to the C=C bond | -32 | 18 |
| C=CC(C)CCC(=O)O + O = CC(O)C(C)CCC(=O)O | addition of water to the C=C bond | -44 | 4 |
| C=CC(C)CCC(=O)O + ClCl = C=CC(C)(Cl)CCC(=O)O + Cl | chlorination of a saturated carbon | -132 | -129 |
| C=CC(C)CCC(=O)OC + C = C=C + COC(=O)CCC(C)C | exchange of groups with methane | 23 | 18 |
| C=CC(C)CCC(=O)OC + BrBr = COC(=O)CCC(C)C(Br)CBr | addition of bromine to the C=C bond | -119 | -70 |
| C=CC(C)CCC(=O)OC + ClCl = C=CC(C)CC(Cl)C(=O)OC + Cl | chlorination of a saturated carbon | -107 | -106 |
| C=CC(C)CCC(=O)OC + O = C=CC(C)CCC(=O)O + CO | hydrolysis of the C(=O)-O bond | 19 | 12 |
| C=CC(C)CCC(C)(C)C + BrBr = CC(CCC(C)(C)C)C(Br)CBr | addition of bromine to the C=C bond | -123 | -72 |
| C=CC(C)CCC(C)(C)C + O = CC(CCO)CCC(C)(C)C | addition of water to the C=C bond | -30 | 18 |
| C=CC(C)CCC(C)(C)C + C = C=CCC + CCCC(C)(C)C | exchange of groups with methane | 19 | 8 |
| C=CC(C)CCC(C)(C)C + C=CC=C = CC(CCC(C)(C)C)C1CC=CCC1 | Diels-Alder reaction with 1,3-butadiene | -158 | -93 |
| C=CC(C)CCC(C)=O + Cl = CC(=O)CCC(C)CCCl | addition of hydrogen chloride to the C=C bond | -54 | -11 |
| C=CC(C)CCC(C)=O + Br = CC(=O)CCC(C)C(C)Br | addition of hydrogen bromide to the C=C bond | -78 | -32 |
| C=CC(C)CCC(C)=O + NO = C=CC(C)CCC(C)=NO + O | oxime formation | -41 | -34 |
| C=CC(C)CCC(C)=O + C=CC=C = CC(=O)CCC(C)C1CC=CCC1 | Diels-Alder reaction with 1,3-butadiene | -155 | -90 |
| C=CC(C)CCC(C)C + O = CC(C)CCC(C)CCO | addition of water to the C=C bond | -30 | 16 |
| C=CC(C)CCC(C)C + Br = CC(C)CCC(C)CCBr | addition of hydrogen bromide to the C=C bond | -69 | -23 |
| C=CC(C)CCC(C)C + Br = CC(C)CCC(C)C(C)Br | addition of hydrogen bromide to the C=C bond | -81 | -34 |
| C=CC(C)CCC(C)C + Cl = CC(C)CCC(C)C(C)Cl | addition of hydrogen chloride to the C=C bond | -73 | -26 |
| C=CC(C)CCC(N)=O + C=CC=C = CC(CCC(N)=O)C1CC=CCC1 | Diels-Alder reaction with 1,3-butadiene | -155 | -91 |
| C=CC(C)CCC(N)=O + [H][H] = CCC(C)CCC(N)=O | hydrogenation of the C=C bond | -119 | -83 |
| C=CC(C)CCC(N)=O + BrBr = CC(CCC(N)=O)C(Br)CBr | addition of bromine to the C=C bond | -119 | -70 |
| C=CC(C)CCC(N)=O + Br = CC(CCBr)CCC(N)=O | addition of hydrogen bromide to the C=C bond | -66 | -20 |
| C=CC(C)CCCN + Cl = CC(Cl)C(C)CCCN | addition of hydrogen chloride to the C=C bond | -69 | -22 |
| C=CC(C)CCCN + Br = CC(Br)C(C)CCCN | addition of hydrogen bromide to the C=C bond | -78 | -33 |
| C=CC(C)CCCN + O = CC(O)C(C)CCCN | addition of water to the C=C bond | -45 | -1 |
| C=CC(C)CCCN + O = CC(CCO)CCCN | addition of water to the C=C bond | -32 | 18 |
| C=CC(C)CCCc1ccccc1 + C = C=CCC + CCCCc1ccccc1 | exchange of groups with methane | 19 | 5 |
| C=CC(C)CCCc1ccccc1 + Br = CC(Br)C(C)CCCc1ccccc1 | addition of hydrogen bromide to the C=C bond | -80 | -32 |
| C=CC(C)CCCc1ccccc1 + ClCl = C=CC(C)CCCc1ccc(Cl)cc1 + Cl | chlorination of the aromatic ring | -124 | -122 |
| C=CC(C)CCCc1ccccc1 + O[N+](=O)[O-] = C=CC(C)CCCc1ccccc1[N+](=O)[O-] + O | nitration of the aromatic ring with nitric acid | -120 | -114 |